**Isomers (computed, gas phase, 298.15 K)**

C12H12ClN (±1 kJ/mol):

isomer,relative enthalpy (kJ/mol)
N#CC[C@@H]1CC[C@@H]1c1ccc(Cl)cc1,6.0
N#CC[C@@H]1CC[C@H]1c1ccc(Cl)cc1,0.0

C12H14S2 (±3 kJ/mol):

isomer,relative enthalpy (kJ/mol)
CC#CCSSCCc1ccccc1,29.4
C=C[C@@H](S)S/C=C/c1ccc(C)cc1,0.0

C12H15NO2 (±1 kJ/mol):

isomer,relative enthalpy (kJ/mol)
CC(C)C/C=C\c1ccc([N+](=O)[O-])cc1,8.4
CC(C)C/C=C/c1ccc([N+](=O)[O-])cc1,0.0